# Computed conformers (isolated molecules, atoms numbered as in the SMILES, hydrogens last, machine-learned potential, ±0.1 kcal/mol)

## CC(C)CN(C=O)Cc1ccccc1

conformer	shape	ΔE (kcal/mol)
1	C1-C2-C4-N5 61°; C2-C4-N5-C6 -100°; C4-N5-C6-O7 176°; C4-N5-C8-C9 -81°; N5-C8-C9-C10 -59°	0.00
2	C1-C2-C4-N5 59°; C2-C4-N5-C6 -108°; C4-N5-C6-O7 179°; C4-N5-C8-C9 -87°; N5-C8-C9-C10 -62°	0.01
3	C1-C2-C4-N5 177°; C2-C4-N5-C6 107°; C4-N5-C6-O7 -1°; C4-N5-C8-C9 -61°; N5-C8-C9-C10 129°	0.56
4	C1-C2-C4-N5 59°; C2-C4-N5-C6 -101°; C4-N5-C6-O7 4°; C4-N5-C8-C9 -71°; N5-C8-C9-C10 119°	0.87
5	C1-C2-C4-N5 57°; C2-C4-N5-C6 87°; C4-N5-C6-O7 176°; C4-N5-C8-C9 -74°; N5-C8-C9-C10 -68°	1.43

## C=Cc1cnc(CCO)c(/N=C(/OC)[C@H]2CCNC2)c1

conformer	shape	ΔE (kcal/mol)
1	C1-C2-C3-C4 179°; N5-C6-C7-C8 11°; C6-C7-C8-O9 -66°; C7-C8-O9-H29 64°; C6-C10-N11-C12 -86°; hydrogen bond O9-H···N5 2.08 Å	0.00
2	C1-C2-C3-C4 178°; N5-C6-C7-C8 69°; C6-C7-C8-O9 -66°; C7-C8-O9-H29 32°; C6-C10-N11-C12 106°; hydrogen bond O9-H···N5 2.05 Å	0.59
3	C1-C2-C3-C4 12°; N5-C6-C7-C8 67°; C6-C7-C8-O9 -67°; C7-C8-O9-H29 34°; C6-C10-N11-C12 101°; hydrogen bond O9-H···N5 2.04 Å	1.12
4	C1-C2-C3-C4 169°; N5-C6-C7-C8 12°; C6-C7-C8-O9 -66°; C7-C8-O9-H29 64°; C6-C10-N11-C12 -106°; hydrogen bond O9-H···N5 2.09 Å	3.03
5	C1-C2-C3-C4 23°; N5-C6-C7-C8 13°; C6-C7-C8-O9 -66°; C7-C8-O9-H29 64°; C6-C10-N11-C12 -104°; hydrogen bond O9-H···N5 2.07 Å	3.52